Reaction enthalpies from bond strengths, calculated (isolated molecules, 298.15 K, bond dissociation enthalpies in kcal/mol, from a machine-learned potential, ±0.5 kcal/mol)

C#CCCC(C)OC + F (hydrogen fluoride) -> CF (fluoromethane) + C#CCCC(C)O: ΔH 4.0 kcal/mol
  broken: C-O in C#CCCC(C)OC 83.8, F-H in F (hydrogen fluoride) 136.3
  formed: C-F in CF (fluoromethane) 110.3, O-H in C#CCCC(C)O 105.8